# Vibrations (calculated, gas phase, harmonic)

## O=C(/C=C\C(F)F)OCC1CC1, C8H10F2O2

Frequencies (harmonic, cm-1): 20, 25, 54, 74, 85, 151, 214, 246, 266, 339, 357, 391, 457, 483, 557, 639, 726, 743, 782, 817, 844, 853, 891, 940, 952, 1016, 1017, 1044, 1059, 1086, 1087, 1096, 1129, 1138, 1205, 1214, 1226, 1241, 1258, 1319, 1362, 1386, 1400, 1441, 1464, 1478, 1498, 1522, 1721, 1777, 3080, 3137, 3149, 3157, 3175, 3177, 3196, 3210, 3238, 3253
Zero-point energy: 453.8 kJ/mol
Entropy at 298.15 K (vibrations below 60 cm^-1 counted as 60): 462.0 J/(mol K)
Rotational constants (GHz): 2.196, 0.374, 0.350

## O=C(/C=C\C(F)F)OC[N+](=O)[O-], C5H5F2NO4

Frequencies (harmonic, cm-1): 20, 22, 46, 64, 103, 149, 221, 261, 334, 355, 386, 464, 474, 566, 572, 644, 710, 740, 747, 839, 888, 920, 1014, 1090, 1100, 1112, 1130, 1136, 1209, 1250, 1305, 1367, 1384, 1394, 1410, 1461, 1478, 1643, 1720, 1810, 3126, 3180, 3191, 3208, 3216
Zero-point energy: 295.8 kJ/mol
Entropy at 298.15 K (vibrations below 60 cm^-1 counted as 60): 453.0 J/(mol K)
Rotational constants (GHz): 2.269, 0.391, 0.377

## O=C(/C=C\C1CC1)OCCc1ccccc1, C14H16O2

Frequencies (harmonic, cm-1): 20, 24, 36, 52, 71, 90, 107, 145, 228, 244, 278, 307, 321, 355, 410, 412, 462, 509, 562, 629, 634, 712, 724, 728, 764, 776, 794, 834, 839, 840, 860, 863, 911, 927, 942, 963, 989, 1005, 1010, 1019, 1038, 1050, 1051, 1054, 1076, 1079, 1114, 1150, 1161, 1173, 1198, 1208, 1216, 1220, 1233, 1251, 1290, 1322, 1331, 1341, 1347, 1364, 1417, 1474, 1476, 1488, 1493, 1506, 1512, 1533, 1633, 1655, 1692, 1766, 3057, 3079, 3109, 3130, 3142, 3146, 3151, 3169, 3170, 3186, 3195, 3207, 3207, 3234, 3236, 3250
Zero-point energy: 705.7 kJ/mol
Entropy at 298.15 K (vibrations below 60 cm^-1 counted as 60): 522.7 J/(mol K)
Rotational constants (GHz): 1.653, 0.172, 0.161

## O=C(/C=C/C1CC1)OCc1cccs1, C11H12O2S

Frequencies (harmonic, cm-1): 21, 33, 46, 71, 104, 128, 143, 204, 218, 258, 317, 365, 397, 408, 487, 537, 571, 632, 707, 716, 720, 744, 765, 782, 834, 857, 860, 872, 875, 923, 925, 938, 970, 1003, 1008, 1029, 1054, 1067, 1081, 1099, 1131, 1167, 1203, 1206, 1216, 1241, 1261, 1295, 1322, 1330, 1399, 1400, 1425, 1472, 1475, 1490, 1513, 1578, 1706, 1770, 3092, 3148, 3150, 3152, 3155, 3180, 3202, 3218, 3232, 3238, 3251, 3255
Zero-point energy: 542.2 kJ/mol
Entropy at 298.15 K (vibrations below 60 cm^-1 counted as 60): 491.3 J/(mol K)
Rotational constants (GHz): 1.573, 0.224, 0.217

## O=C(/C=C/C1CCC1)OCCF, C9H13FO2

Frequencies (harmonic, cm-1): 24, 50, 58, 79, 97, 119, 160, 208, 242, 268, 324, 361, 386, 488, 523, 627, 726, 740, 789, 812, 875, 890, 903, 915, 940, 952, 992, 1004, 1015, 1044, 1089, 1106, 1119, 1148, 1175, 1208, 1219, 1251, 1259, 1260, 1270, 1272, 1285, 1309, 1309, 1330, 1388, 1412, 1448, 1483, 1492, 1498, 1508, 1517, 1707, 1778, 3059, 3060, 3062, 3068, 3068, 3070, 3116, 3120, 3125, 3128, 3137, 3146, 3196
Zero-point energy: 549.1 kJ/mol
Entropy at 298.15 K (vibrations below 60 cm^-1 counted as 60): 472.4 J/(mol K)
Rotational constants (GHz): 3.092, 0.273, 0.264

## O=C(/C=C/C1CCC1)OCCc1ccccc1, C15H18O2

Frequencies (harmonic, cm-1): 20, 22, 32, 44, 72, 92, 97, 112, 161, 174, 236, 297, 304, 334, 356, 387, 410, 412, 507, 521, 604, 629, 637, 712, 720, 730, 764, 786, 789, 813, 838, 862, 876, 911, 927, 940, 946, 952, 989, 992, 1006, 1015, 1019, 1037, 1044, 1050, 1056, 1076, 1106, 1115, 1170, 1173, 1198, 1207, 1215, 1232, 1244, 1254, 1259, 1260, 1270, 1285, 1306, 1321, 1329, 1332, 1341, 1364, 1392, 1424, 1482, 1488, 1492, 1492, 1505, 1517, 1533, 1633, 1655, 1706, 1771, 3057, 3059, 3060, 3067, 3071, 3080, 3109, 3120, 3124, 3137, 3143, 3145, 3169, 3171, 3186, 3194, 3196, 3208
Zero-point energy: 781.6 kJ/mol
Entropy at 298.15 K (vibrations below 60 cm^-1 counted as 60): 543.7 J/(mol K)
Rotational constants (GHz): 2.049, 0.124, 0.122